Isomers (calculated, isolated molecules, 298.15 K)

**C6H11OP (±0.8 kJ/mol)**

isomer	enthalpy above the lowest of these (kJ/mol)
C/C(C=O)=C\P(C)C	0.0
C/C(C=O)=C/P(C)C	6.2

**C15H17NO2S (±3 kJ/mol)**

isomer	enthalpy above the lowest of these (kJ/mol)
CC(C)c1ccccc1NS(=O)(=O)c1ccccc1	46.1
O=C(Oc1ccc2scnc2c1)C1CCCCCC1	0.0

**C14H21N3O3S (±4 kJ/mol)**

isomer	enthalpy above the lowest of these (kJ/mol)
CO[C@@]12CCN[C@@H]1CCC[C@H]2S(=O)(=O)Nc1ccncc1	190.5
O=S(=O)(N[C@@H]1CCN[C@@H]2CCCO[C@H]2C1)c1cccnc1	188.4
Cc1cccc([C@@H](N)S(C)(=O)=O)c1C(=O)N[C@H]1CCCN1	76.6
C[C@@H]1CC[C@H](NC(=O)Nc2ccccc2)C[C@H]1S(N)(=O)=O	0.0
O=C(Nc1cnsc1)O[C@@]12CCCNCC[C@H]1OCCC2	136.8

**C10H11N2P (±2 kJ/mol)**

isomer	enthalpy above the lowest of these (kJ/mol)
CP(C)c1cccc2cncnc12	4.7
CP(C)c1cccc2nccnc12	19.9
CP(C)c1ncnc2ccccc12	0.0

**C14H14O3 (±1.1 kJ/mol)**

isomer	enthalpy above the lowest of these (kJ/mol)
CC#C[C@@H]1C(=O)OC[C@@H]1c1ccc(OC)cc1	2.9
CC#C[C@@H]1C(=O)OC[C@H]1c1ccc(OC)cc1	0.0

**C12H21BF2N2O6S (±1.4 kJ/mol)**

isomer	enthalpy above the lowest of these (kJ/mol)
CO[C@@H](CO)[C@@H]1C[C@@H](B(O)O)[C@@]2(S)CNC[C@@]2(C(F)F)N1C(=O)O	0.0
CO[C@@H](CO)[C@@H]1C[C@@H](B(O)O)[C@]2(S)CNC[C@@]2(C(F)F)N1C(=O)O	53.0
CO[C@@H](CO)[C@H]1C[C@@H](B(O)O)[C@@]2(S)CNC[C@]2(C(F)F)N1C(=O)O	64.7
CO[C@@H](CO)[C@H]1C[C@@H](B(O)O)[C@@]2(S)CNC[C@@]2(C(F)F)N1C(=O)O	47.4

**C13H9N5O3 (±1.3 kJ/mol)**

isomer	enthalpy above the lowest of these (kJ/mol)
O=C(Oc1cccnc1)/C(=C/c1ccon1)n1nccn1	0.0
O=C(Oc1cccnc1)/C(=C\c1ccon1)n1nccn1	5.1

**C8H13NO (±0.8 kJ/mol)**

isomer	enthalpy above the lowest of these (kJ/mol)
C=C/C=C(/CC)C(=O)CN	12.8
C=C/C=C(\CC)C(=O)CN	0.0